Electron affinities of radicals (computed, isolated molecules, 298.15 K, from a machine-learned potential, ±0.5 kcal/mol)

| radical | anion | electron affinity (kcal/mol) |
| --- | --- | --- |
| [CH2]C(=O)CCC(=S)OC | [CH2-]C(=O)CCC(=S)OC | 46.9 |
| COC(=O)[CH]OC(C)=S | COC(=O)[CH-]OC(C)=S | 48.5 |
| COC(=S)C[CH]C(C)=O | COC(=S)C[CH-]C(C)=O | 49.6 |
| COC(=S)C[CH]C(=O)O | COC(=S)C[CH-]C(=O)O | 49.7 |
| COC(=S)[CH]C(=O)O | COC(=S)[CH-]C(=O)O | 67.7 |
| COC(=S)CB([O])O | COC(=S)CB([O-])O | 75.4 |
| COC(=S)CCC([O])=O | COC(=S)CCC(=O)[O-] | 83.8 |
| COC(=S)CC([O])=O | COC(=S)CC(=O)[O-] | 87.8 |